Reaction enthalpies from bond strengths, calculated (gas phase, 298.15 K, bond dissociation enthalpies in kJ/mol, from a machine-learned potential, ±2 kJ/mol)

COC(=O)C1CCN(N)C1 + S -> NS + COC(=O)C1CCNC1; broken N-N in COC(=O)C1CCN(N)C1 254.3, S-H in S 380.5; formed N-S in NS 278.6, N-H in COC(=O)C1CCNC1 384.5; ΔH 634.8 - 663.1 = -28.3 kJ/mol